One bond to hydrogen stretched or pressed: calculated positions (Å) and forces (eV/Å, ±0.009); atoms in the order of the SMILES, hydrogens last

molecule	bond	relaxed length (Å)	length (Å)	force on H, away from its neighbour (eV/Å)	energy above the relaxed shape (eV)
CC#Cc1cc(CC)no1	C8–H18	1.09	1.41	-4.50	1.00
O=C[C@H]1CC[C@@H](CC(=O)O)C1	C11–H23	1.08	1.19	-2.61	0.16

# CC#Cc1cc(CC)no1

atom x y z Fx Fy Fz
C1 -0.61 -2.77 -3.80 0.02 -0.01 -0.01
C2 -0.32 -2.08 -2.55 0.00 0.03 0.05
C3 -0.09 -1.51 -1.51 0.00 -0.01 -0.04
C4 0.19 -0.83 -0.30 -0.01 -0.04 -0.02
C5 0.30 0.49 0.00 0.01 0.06 0.00
C6 0.59 0.50 1.39 0.01 -0.04 -0.02
C7 0.80 1.67 2.29 -0.29 -0.19 0.14
C8 -0.45 2.53 2.40 -2.67 -1.99 1.38
N9 0.64 -0.72 1.87 0.01 0.02 -0.01
O10 0.38 -1.58 0.80 0.00 0.02 0.03
H11 -1.58 -3.25 -3.76 0.00 0.00 0.00
H12 0.14 -3.53 -4.00 -0.01 0.00 0.00
H13 -0.61 -2.07 -4.63 0.00 0.00 0.00
H14 0.20 1.32 -0.67 0.00 -0.02 0.01
H15 1.63 2.26 1.91 -0.03 0.08 -0.01
H16 1.09 1.29 3.27 0.01 0.01 -0.01
H17 -0.27 3.39 3.05 -0.21 -0.14 0.15
H18 -1.53 1.79 2.93 3.41 2.39 -1.71
H19 -0.76 2.91 1.42 -0.24 -0.17 0.08

# O=C[C@H]1CC[C@@H](CC(=O)O)C1

atom x y z Fx Fy Fz
O1 -1.37 -2.05 1.63 0.02 -0.01 0.05
C2 -0.78 -1.25 2.32 -0.03 -0.05 0.00
C3 -0.33 0.12 1.89 -0.07 -0.05 -0.07
C4 1.21 0.09 1.80 0.03 0.04 0.00
C5 1.46 -0.37 0.37 -0.02 -0.01 0.00
C6 0.44 0.43 -0.43 -0.06 -0.08 -0.04
C7 0.16 -0.16 -1.80 0.04 -0.01 0.00
C8 -0.75 0.69 -2.63 0.00 -0.02 -0.03
O9 -1.13 1.80 -2.36 -0.01 0.02 0.00
O10 -1.11 0.07 -3.78 0.00 0.01 0.03
C11 -0.81 0.49 0.48 -1.58 -1.52 -0.70
H12 -0.49 -1.52 3.36 0.00 0.01 0.00
H13 -0.66 0.82 2.66 -0.01 0.00 -0.01
H14 1.67 -0.55 2.56 -0.01 -0.01 0.00
H15 1.60 1.10 1.94 -0.01 -0.02 0.00
H16 2.49 -0.21 0.04 0.00 0.01 0.00
H17 1.25 -1.44 0.28 0.00 0.00 0.00
H18 0.82 1.45 -0.57 -0.01 0.01 0.01
H19 -0.28 -1.15 -1.71 0.00 0.01 0.01
H20 1.09 -0.29 -2.37 -0.01 0.01 0.00
H21 -1.68 0.69 -4.25 0.00 0.00 -0.01
H22 -1.26 1.48 0.45 -0.07 -0.07 -0.02
H23 -1.63 -0.30 0.12 1.78 1.74 0.79